Calculated reaction enthalpies from bond strengths (isolated molecules, 298.15 K, bond dissociation enthalpies in kJ/mol, ±2 kJ/mol)

CS(=O)(=O)c1cccc(CO)n1 + water (O) → CS(=O)(=O)O + 2-hydroxymethylpyridine (OCc1ccccn1); broken S-C in CS(=O)(=O)c1cccc(CO)n1 321.5, O-H in water (O) 496.4; formed S-O in CS(=O)(=O)O 378.3, C-H in 2-hydroxymethylpyridine (OCc1ccccn1) 453.7; ΔH 817.9 - 832.0 = -14.1 kJ/mol